Computed deprotonation enthalpies (isolated molecules, 298.15 K, from a machine-learned potential, ±2 kJ/mol):

CP(C)CCCCCO:

ion formed: atom; deprotonation enthalpy (kJ/mol)
- CP(C)CCCCC[O-]: O; 1555

CCC1COC(=O)C1:

- CCC1[CH-]C(=O)OC1: C; 1538